**Bond dissociation enthalpies, calculated (gas phase, 298.15 K, from a machine-learned potential, ±2 kJ/mol)**

CS(=O)(=O)CO[SiH2]C#N

| bond | radicals formed | bond dissociation enthalpy (kJ/mol) |
| --- | --- | --- |
| C-S | C[S](=O)=O + [CH2]O[SiH2]C#N | 287 |
| C-S | methyl radical, [CH3] + N#C[SiH2]OC[S](=O)=O | 305 |
| Si-H | CS(=O)(=O)CO[SiH]C#N + hydrogen atom, [H] | 392 |
| C-H | CS(=O)(=O)[CH]O[SiH2]C#N + hydrogen atom, [H] | 399 |
| C-O | [CH2]S(C)(=O)=O + N#C[SiH2][O] | 417 |
| C-H | [CH2]S(=O)(=O)CO[SiH2]C#N + hydrogen atom, [H] | 439 |
| O-Si | CS(=O)(=O)C[O] + N#C[SiH2] | 489 |
| C-Si | CS(=O)(=O)CO[SiH2] + [C]#N | 518 |

CS(=O)(=O)CO[SiH2]CC(=O)O

| bond | radicals formed | bond dissociation enthalpy (kJ/mol) |
| --- | --- | --- |
| C-S | C[S](=O)=O + [CH2]O[SiH2]CC(=O)O | 293 |
| C-S | methyl radical, [CH3] + O=C(O)C[SiH2]OC[S](=O)=O | 302 |
| C-Si | CS(=O)(=O)CO[SiH2] + [CH2]C(=O)O | 374 |
| C-C | [CH2][SiH2]OCS(C)(=O)=O + O=[C]O | 388 |
| Si-H | CS(=O)(=O)CO[SiH]CC(=O)O + hydrogen atom, [H] | 398 |
| C-H | CS(=O)(=O)[CH]O[SiH2]CC(=O)O + hydrogen atom, [H] | 405 |
| C-H | CS(=O)(=O)CO[SiH2][CH]C(=O)O + hydrogen atom, [H] | 411 |
| C-O | [CH2]S(C)(=O)=O + [O][SiH2]CC(=O)O | 421 |
| C-H | [CH2]S(=O)(=O)CO[SiH2]CC(=O)O + hydrogen atom, [H] | 441 |
| C-O | CS(=O)(=O)CO[SiH2]C[C]=O + hydroxyl radical, [OH] | 454 |
| O-H | CS(=O)(=O)CO[SiH2]CC([O])=O + hydrogen atom, [H] | 454 |
| O-Si | CS(=O)(=O)C[O] + O=C(O)C[SiH2] | 506 |

CS(=O)(=O)CO[SiH2]Cl

| bond | radicals formed | bond dissociation enthalpy (kJ/mol) |
| --- | --- | --- |
| C-S | C[S](=O)=O + [CH2]O[SiH2]Cl | 285 |
| C-S | methyl radical, [CH3] + O=[S](=O)CO[SiH2]Cl | 303 |
| Si-H | CS(=O)(=O)CO[SiH]Cl + hydrogen atom, [H] | 392 |
| C-H | CS(=O)(=O)[CH]O[SiH2]Cl + hydrogen atom, [H] | 403 |
| C-O | [CH2]S(C)(=O)=O + [O][SiH2]Cl | 411 |
| C-H | [CH2]S(=O)(=O)CO[SiH2]Cl + hydrogen atom, [H] | 439 |
| Cl-Si | CS(=O)(=O)CO[SiH2] + chlorine atom, [Cl] | 481 |
| O-Si | CS(=O)(=O)C[O] + [SiH2]Cl | 500 |